Computed geometry of CC(=O)/C=C\C=N, C5H7NO (isolated molecules, Å, at the energy minimum):

Rotational constants (GHz): 7.749, 1.401, 1.196

14
CC(=O)/C=C\C=N
H 1.8993 1.2216 0.9019
O -1.5746 -0.5601 -0.1076
H -0.5445 2.4282 3.0976
H -0.0261 -1.0913 -2.7409
C -0.4164 -1.6403 -1.8835
C -0.5206 -0.7277 -0.6894
H 1.6206 -0.3326 -0.8720
H -1.1341 0.9774 1.4934
N 0.2554 2.1504 2.5321
H 0.2866 -2.4466 -1.6703
H -1.3921 -2.0530 -2.1177
C 0.9118 0.8161 0.7160
C -0.1149 1.3236 1.6268
C 0.7496 -0.0657 -0.2862